# Reaction enthalpies from bond strengths (computed, gas phase, 298.15 K, bond dissociation enthalpies in kcal/mol, machine-learned potential, ±0.6 kcal/mol)

CCc1ccc2ccc(S(C)(=O)=O)cc2n1 + Br → CS(=O)(=O)c1ccc2ccc(Br)nc2c1 + CC
Broken: C-C in CCc1ccc2ccc(S(C)(=O)=O)cc2n1 98.8, Br-H in Br 87.2
Formed: C-Br in CS(=O)(=O)c1ccc2ccc(Br)nc2c1 77.0, C-H in CC 101.0
ΔH = 186.0 - 178.0 = 8.0 kcal/mol